Distorted molecules: calculated positions (Å) and forces (eV/Å, ±0.009); atoms in the order of the SMILES, hydrogens last

## CS(=O)(=O)O/C=C\CCc1ccccc1

Energy above the relaxed shape: 2.242 eV

29
positions, forces
C -1.388 1.964 -0.385 6.316 -0.753 -0.746
S -0.195 3.160 0.498 -2.430 -4.248 -0.529
O -0.942 3.631 1.575 -0.571 1.655 1.684
O 0.425 3.934 -0.489 1.190 1.126 -0.542
O 0.863 2.106 1.250 -0.524 1.317 -2.130
C 1.788 1.644 0.317 2.871 -2.852 0.303
C 2.328 0.354 0.516 -1.898 4.525 -0.716
C 1.792 -0.564 1.521 3.476 -2.664 -0.650
C 1.345 -1.905 0.863 -1.938 1.937 -1.081
C 0.036 -1.698 0.012 1.037 0.130 -0.638
C -1.278 -1.713 0.616 4.852 0.061 -0.698
C -2.302 -1.476 -0.204 -4.064 -0.746 4.407
C -2.192 -1.338 -1.510 -5.139 1.302 -3.607
C -1.033 -1.247 -2.125 4.806 -0.075 -3.190
C 0.159 -1.440 -1.402 -0.104 -0.071 1.831
H -1.697 1.306 0.349 -0.936 -1.123 1.447
H -2.112 2.512 -0.861 -1.533 1.261 -1.128
H -0.642 1.349 -1.093 -1.996 1.418 1.194
H 2.245 2.374 -0.419 -0.923 -0.885 1.088
H 3.145 0.130 -0.129 0.429 -0.488 -0.326
H 2.633 -0.827 2.254 -1.023 0.311 -0.832
H 1.051 -0.129 2.066 -2.204 1.114 1.414
H 2.138 -2.308 0.241 -0.009 -0.208 0.154
H 1.034 -2.531 1.646 0.126 -1.317 1.013
H -1.327 -1.848 1.667 -0.376 -0.138 0.692
H -3.288 -1.490 0.354 0.835 0.150 -1.306
H -3.156 -1.162 -2.110 1.559 -0.377 0.893
H -0.868 -1.081 -3.237 -0.805 -0.147 1.489
H 1.162 -1.348 -1.883 -1.026 -0.212 0.512

## CC(=O)[C@H]1COO1

Energy above the relaxed shape: 1.128 eV

13
positions, forces
C 0.281 -1.426 -1.217 0.023 0.020 -0.062
C 0.854 -0.465 -0.222 0.129 -0.465 -0.040
O 2.013 -0.116 -0.204 -0.087 0.022 0.032
C -0.077 0.119 0.818 0.313 -2.335 -0.847
C -0.401 1.484 0.554 1.956 5.826 6.714
O -1.764 1.328 0.718 -1.026 -0.825 -0.870
O -1.481 -0.132 0.579 -1.134 -1.448 0.093
H 1.076 -1.813 -1.847 -0.016 0.002 -0.006
H -0.231 -2.238 -0.701 0.001 0.014 0.012
H -0.472 -0.918 -1.820 -0.003 -0.012 -0.009
H 0.224 -0.227 1.808 -0.009 0.427 0.024
H -0.021 2.063 -0.211 0.394 0.474 -2.319
H -0.058 2.218 1.574 -0.542 -1.700 -2.721

## COC(=O)/C=N\N

Energy above the relaxed shape: 0.181 eV

13
positions, forces
C 1.570 -1.749 -0.613 1.221 -1.252 -0.385
O 1.338 -0.377 -0.546 0.971 0.871 -0.456
C 0.174 -0.035 -0.073 -2.025 0.995 0.411
O -0.694 -0.835 0.254 0.500 0.301 -0.004
C -0.002 1.451 -0.028 -0.349 -0.157 0.018
N -1.063 2.091 0.364 -1.113 -0.883 0.439
N -2.181 1.390 0.749 2.557 -0.203 -1.444
H 0.850 -2.245 -1.253 -0.175 -0.015 0.032
H 2.584 -1.875 -1.057 -0.772 0.129 0.483
H 1.525 -2.164 0.390 0.050 -0.227 -0.081
H 0.789 2.091 -0.398 0.091 -0.224 0.115
H -2.856 1.893 1.234 -0.812 0.968 0.728
H -2.064 0.401 0.867 -0.143 -0.301 0.144

## C#CCCC(=O)/C=C(\O)SC

Energy above the relaxed shape: 0.280 eV

21
positions, forces
C -4.827 -1.233 -1.826 0.329 0.031 -0.118
C -3.622 -1.130 -1.812 0.766 0.407 0.230
C -2.130 -0.916 -1.728 -1.427 -2.578 -0.605
C -1.734 -0.377 -0.391 1.011 1.887 -0.270
C -0.227 -0.149 -0.285 0.783 -1.394 -1.178
O 0.528 -0.558 -1.239 -0.650 0.917 1.254
C 0.307 0.420 0.893 -0.699 0.329 0.915
C 1.659 0.593 1.047 0.090 0.086 0.036
O 2.500 0.264 0.107 -0.487 -0.495 -1.181
S 2.352 1.281 2.513 -0.413 -0.143 -0.506
C 4.064 1.300 2.017 0.960 0.386 0.385
H -5.882 -1.312 -1.907 0.006 -0.055 0.058
H -1.673 -1.947 -1.920 -0.321 1.479 0.297
H -1.852 -0.286 -2.552 0.339 0.334 -0.206
H -2.172 0.629 -0.234 -0.058 -0.491 -0.056
H -2.066 -0.980 0.421 -0.233 -0.598 0.613
H -0.358 0.684 1.721 0.270 -0.037 -0.439
H 1.887 -0.129 -0.683 0.363 0.337 0.967
H 4.432 0.295 1.852 -0.029 -0.081 -0.041
H 4.265 1.910 1.131 -0.295 -0.134 0.233
H 4.614 1.733 2.872 -0.307 -0.192 -0.391

## C=C[C@H](C#N)OC(=O)Cc1ccc(C#N)cc1

Energy above the relaxed shape: 9.342 eV

27
positions, forces
C 2.958 -2.079 -0.978 -1.906 -1.467 -3.441
C 2.543 -0.853 -1.223 -4.616 -2.946 -1.599
C 2.705 0.174 -0.314 5.840 4.522 -1.039
C 3.800 -0.034 0.584 10.758 -4.687 8.912
N 4.815 -0.475 1.479 -9.066 4.043 -7.996
O 1.832 0.822 0.454 -4.776 0.516 -0.235
C 0.979 1.598 -0.324 4.635 2.644 -3.036
O 1.280 1.989 -1.502 -1.669 -2.331 4.168
C 0.009 2.122 0.554 -8.250 0.866 -11.169
C -1.161 1.036 0.371 4.023 0.039 7.450
C -2.064 1.043 -0.571 -3.347 0.397 -5.779
C -3.056 0.056 -0.726 2.324 0.119 5.101
C -3.173 -0.806 0.444 -1.900 -0.518 -4.749
C -4.137 -1.858 0.252 -7.468 -8.760 1.110
N -5.013 -2.883 0.284 7.373 8.691 -0.449
C -2.302 -0.857 1.450 4.511 3.211 1.961
C -1.201 0.144 1.528 -9.827 -1.737 -11.567
H 2.612 -2.849 -1.691 0.468 0.378 0.386
H 3.515 -2.441 -0.205 1.649 -0.300 2.046
H 1.674 -0.658 -1.939 1.740 -0.410 0.435
H 3.063 0.982 -1.056 0.213 -0.413 0.941
H 0.135 2.378 1.435 1.850 1.811 8.106
H -0.598 3.120 -0.087 2.276 -2.617 2.017
H -2.043 1.798 -1.407 0.367 -0.690 1.032
H -3.712 -0.055 -1.504 -1.373 0.069 -1.758
H -2.308 -1.571 2.216 -0.521 -0.950 0.839
H -0.663 0.187 2.251 6.694 0.519 8.315

## C=CC[C@H](C=C)N/C=C/CC#N

Energy above the relaxed shape: 7.078 eV

26
positions, forces
C -1.420 3.470 0.349 6.264 7.129 0.982
C -0.838 2.744 -0.552 -5.258 -3.227 0.707
C -1.746 1.503 -0.727 5.235 -1.426 -3.585
C -0.572 0.246 -0.717 -18.892 -2.694 15.632
C -1.516 -1.001 -0.808 1.396 0.707 -6.969
C -1.748 -2.051 -0.068 -2.371 -1.131 2.855
N -0.219 0.173 0.777 0.146 2.671 -1.139
C 0.978 -0.433 1.023 -2.507 2.565 2.471
C 1.535 -1.329 0.342 -5.175 -1.366 -8.551
C 2.648 -1.974 0.598 8.126 -6.618 5.989
C 3.893 -1.767 -0.110 3.132 0.632 -5.039
N 4.763 -1.646 -0.939 -3.062 -0.381 3.537
H -0.679 4.503 0.587 -2.493 -2.380 -0.451
H -2.139 3.394 1.060 -2.198 -1.008 1.372
H -0.117 3.002 -1.241 1.605 0.425 -0.970
H -2.583 1.384 -0.073 0.053 -0.184 0.574
H -2.042 1.476 -1.785 -0.476 -0.012 0.309
H 0.087 0.356 -1.235 13.245 2.086 -10.874
H -1.831 -1.144 -1.946 0.303 0.474 2.120
H -2.551 -2.891 -0.302 2.088 1.959 0.279
H -1.519 -1.823 0.997 0.123 -1.111 -0.502
H -0.225 1.104 1.275 -0.220 -1.271 -1.120
H 1.331 -0.205 1.971 1.021 0.491 1.722
H 1.011 -1.664 -0.715 1.229 1.023 2.591
H 2.652 -3.186 0.782 -0.612 2.440 -1.016
H 3.018 -1.781 1.673 -0.704 0.210 -0.921

## C#C/C=C/[C@H]1C[C@@H]1C=O

Energy above the relaxed shape: 3.683 eV

17
positions, forces
C -0.084 -2.281 -3.689 1.265 1.700 1.244
C 0.170 -1.388 -2.814 -1.368 -3.673 -4.346
C 0.372 -0.312 -1.942 -6.348 -5.014 5.158
C -0.295 -0.361 -0.646 -1.289 -6.750 -9.651
C -0.046 0.476 0.289 3.446 9.862 7.024
C -1.237 1.103 1.180 4.159 -0.569 0.433
C -0.080 0.190 1.752 0.649 -1.357 2.737
C 0.947 0.853 2.767 0.214 5.788 -4.323
O 1.291 2.142 2.549 -1.649 -6.733 1.690
H -0.081 -3.050 -4.553 -0.141 1.790 2.236
H 1.095 0.283 -2.137 4.577 4.273 -0.996
H -1.145 -1.162 -0.507 1.849 1.487 -0.363
H 0.838 1.309 0.171 -2.325 -1.951 -0.322
H -2.162 0.616 1.072 -1.107 0.021 -0.115
H -1.009 2.175 1.428 -0.873 -1.293 -0.228
H -0.095 -0.944 2.008 -0.982 2.028 -0.383
H 1.439 0.200 3.492 -0.079 0.392 0.207

## C=C(C)c1ccc(C#N)s1

Energy above the relaxed shape: 5.737 eV

17
positions, forces
C -0.025 -1.165 -2.493 -2.330 6.605 8.551
C 0.567 -1.041 -1.077 -4.605 2.088 -7.508
C 1.685 -1.708 -0.601 8.656 4.807 -10.847
C 0.010 -0.011 -0.306 -5.578 2.962 2.806
C -1.438 0.487 -0.155 5.500 1.209 3.576
C -1.443 1.328 1.078 -5.234 1.444 -0.685
C -0.312 1.551 1.862 -2.642 0.600 -0.816
C -0.278 2.435 3.057 -0.517 -6.434 -10.246
N -0.104 2.913 4.021 1.231 4.631 8.458
S 0.842 0.687 1.037 3.878 -1.245 0.089
H 0.352 -1.812 -3.113 1.700 -3.434 -3.570
H -0.948 -0.307 -2.711 2.943 -3.018 0.298
H 2.655 -0.933 -0.405 -2.710 -1.914 -0.113
H 1.458 -2.177 0.133 -1.809 -6.344 9.052
H 2.096 -2.269 -1.587 -0.690 0.349 2.815
H -2.247 0.371 -0.808 -0.926 -0.402 -0.637
H -2.515 1.922 1.439 3.135 -1.903 -1.225